**Reaction thermochemistry (calculated, gas phase, 298.15 K, ±0.04 eV)**

reaction: type; heat of reaction (eV)
CC(=O)C(N)C(CSc1ncc[nH]1)c1conn1 + ClCl = CC(=O)C(N)C(Cl)(CSc1ncc[nH]1)c1conn1 + Cl: chlorination of a saturated carbon; -1.037
CC(=O)C(N)C(CSc1ncc[nH]1)c1conn1 + O = CC(O)(O)C(N)C(CSc1ncc[nH]1)c1conn1: hydration of the carbonyl group; -0.188
CC(=O)C(N)C(CSc1ncc[nH]1)c1conn1 + ClCl = CC(=O)C(N)(Cl)C(CSc1ncc[nH]1)c1conn1 + Cl: chlorination of a saturated carbon; -1.309
CC(=O)C(N)C(CSc1ncc[nH]1)c1conn1 + ClCl = CC(=O)C(N)C(CSc1ncc[nH]1)c1nnoc1Cl + Cl: chlorination of the aromatic ring; -1.014
CC(=O)C(N)C(CSc1ncc[nH]1)c1conn1 + [H][H] = CC(O)C(N)C(CSc1ncc[nH]1)c1conn1: hydrogenation of the C=O bond; -0.539
CC(=O)C(N)C(CSc1ncc[nH]1)c1conn1 + C = CC(=O)C(C)N + c1c[nH]c(SCCc2conn2)n1: exchange of groups with methane; 0.317
CC(=O)C(N)C(CSc1ncc[nH]1)c1conn1 + C = CC + NC(C=O)C(CSc1ncc[nH]1)c1conn1: exchange of groups with methane; 0.526
CC(=O)C(N)C(CSc1ncc[nH]1)c1conn1 + CN = CN=C(C)C(N)C(CSc1ncc[nH]1)c1conn1 + O: imine formation with methylamine; 0.016